# Bond lengths and angles (computed, gas phase, atoms numbered as in the SMILES, hydrogens last)

## CC(=O)NCCOS(C)(=O)=O

bond: length (Å)
C1-C2: 1.505
C2=O3: 1.219
C2-N4: 1.366
N4-C5: 1.445
C5-C6: 1.514
C6-O7: 1.456
O7-S8: 1.577
S8-C9: 1.753
S8=O10: 1.426
S8=O11: 1.429

angle: value (degrees)
C1-C2-O3: 123.0
C1-C2-N4: 115.3
O3-C2-N4: 121.7
C2-N4-C5: 119.1
N4-C5-C6: 112.7
C5-C6-O7: 111.4
C6-O7-S8: 119.3
O7-S8-C9: 98.1
O7-S8-O10: 109.6
O7-S8-O11: 109.3
C9-S8-O10: 110.3
C9-S8-O11: 108.5
O10-S8-O11: 119.0

## C[C@@H](Br)OS(C)(=O)=O

bond: length (Å)
C1-C2: 1.502
C2-Br3: 1.966
C2-O4: 1.411
O4-S5: 1.606
S5-C6: 1.755
S5=O7: 1.417
S5=O8: 1.424

angle: value (degrees)
C1-C2-Br3: 109.7
C1-C2-O4: 107.9
Br3-C2-O4: 110.3
C2-O4-S5: 119.7
O4-S5-C6: 102.0
O4-S5-O7: 104.7
O4-S5-O8: 108.3
C6-S5-O7: 108.9
C6-S5-O8: 109.5
O7-S5-O8: 121.6

## CC(C)[C@@H](C)OS(C)(=O)=O

bond: length (Å)
C1-C2: 1.523
C2-C3: 1.526
C2-C4: 1.521
C4-C5: 1.512
C4-O6: 1.469
O6-S7: 1.576
S7-C8: 1.754
S7=O9: 1.426
S7=O10: 1.427

angle: value (degrees)
C1-C2-C3: 110.3
C1-C2-C4: 111.1
C3-C2-C4: 110.4
C2-C4-C5: 115.3
C2-C4-O6: 106.5
C5-C4-O6: 107.4
C4-O6-S7: 115.5
O6-S7-C8: 97.6
O6-S7-O9: 109.5
O6-S7-O10: 109.6
C8-S7-O9: 109.5
C8-S7-O10: 109.9
O9-S7-O10: 118.7